Calculated bonds broken and formed (gas phase, 298.15 K, bond dissociation enthalpies in kcal/mol, machine-learned potential, ±0.6 kcal/mol)

O=C(Oc1ccncn1)c1ccn[nH]1 + hydrogen chloride, Cl -> O=C(Oc1ccncn1)c1[nH]ncc1Cl + hydrogen, [H][H]
Broken: C-H in O=C(Oc1ccncn1)c1ccn[nH]1 121.7, Cl-H in hydrogen chloride, Cl 103.0
Formed: C-Cl in O=C(Oc1ccncn1)c1[nH]ncc1Cl 100.5, H-H in hydrogen, [H][H] 104.1
ΔH = 224.7 - 204.6 = 20.1 kcal/mol